Bond strengths (calculated, gas phase, 298.15 K, ±0.02 eV)

CC(=O)CBCCCl:

bond: radicals formed | bond dissociation enthalpy (eV)
- C-C: methyl radical, [CH3] + O=[C]CBCCCl | 3.664
- C-C: acetyl radical, C[C]=O + [CH2]BCCCl | 3.371
- C-B: [CH2]C(C)=O + [BH]CCCl | 4.295
- C-B: [BH]CC(C)=O + [CH2]CCl | 4.485
- C-C: [CH2]BCC(C)=O + [CH2]Cl | 3.512
- C-Cl: [CH2]CBCC(C)=O + chlorine atom, [Cl] | 3.680
- C-H: [CH2]C(=O)CBCCCl + hydrogen atom, [H] | 4.193
- C-H: CC(=O)[CH]BCCCl + hydrogen atom, [H] | 4.008
- B-H: CC(=O)C[B]CCCl + hydrogen atom, [H] | 4.528
- C-H: CC(=O)CB[CH]CCl + hydrogen atom, [H] | 4.011
- C-H: CC(=O)CBC[CH]Cl + hydrogen atom, [H] | 4.105

CSc1ccc(S)nc1:

- C-S: methyl radical, [CH3] + [S]c1ccc(S)nc1 | 2.839
- C-S: C[S] + Sc1cc[c]cn1 | 3.759
- C-S: CSc1cc[c]nc1 + sulfanyl radical, [SH] | 3.680
- C-H: [CH2]Sc1ccc(S)nc1 + hydrogen atom, [H] | 4.071
- C-H: CSc1[c]cc(S)nc1 + hydrogen atom, [H] | 4.846
- C-H: CSc1c[c]c(S)nc1 + hydrogen atom, [H] | 4.907
- S-H: CSc1ccc([S])nc1 + hydrogen atom, [H] | 3.618
- C-H: CSc1[c]nc(S)cc1 + hydrogen atom, [H] | 4.625

[N-]=[N+]=NCC(=O)CC=O:

- C-N: [N]=[N+]=[N-] + [CH2]C(=O)CC=O | 2.803
- C-C: [CH2]N=[N+]=[N-] + O=[C]CC=O | 3.238
- C-C: [N-]=[N+]=NC[C]=O + [CH2]C=O | 3.290
- C-C: [CH2]C(=O)CN=[N+]=[N-] + formyl radical, [CH]=O | 3.323
- C-H: [N-]=[N+]=N[CH]C(=O)CC=O + hydrogen atom, [H] | 3.514
- C-H: [N-]=[N+]=NCC(=O)[CH]C=O + hydrogen atom, [H] | 3.947
- C-H: [N-]=[N+]=NCC(=O)C[C]=O + hydrogen atom, [H] | 3.889

C1=C(c2ccccc2)C1:

- C-C: [C]1=CC1 + phenyl radical, [c]1ccccc1 | 5.110
- C-H: [C]1=C(c2ccccc2)C1 + hydrogen atom, [H] | 4.744
- C-H: [c]1ccccc1C1=CC1 + hydrogen atom, [H] | 4.922
- C-H: [c]1cccc(C2=CC2)c1 + hydrogen atom, [H] | 4.886
- C-H: [c]1ccc(C2=CC2)cc1 + hydrogen atom, [H] | 4.894
- C-H: [CH]1C=C1c1ccccc1 + hydrogen atom, [H] | 4.283

CC=C=COC:

- C-C: methyl radical, [CH3] + [CH]=C=COC | 3.379
- C-O: [CH]=C=CC + methoxy radical, C[O] | 3.290
- C-O: CC=C=C[O] + methyl radical, [CH3] | 2.752
- C-H: [CH2]C=C=COC + hydrogen atom, [H] | 3.828
- C-H: C[C]=C=COC + hydrogen atom, [H] | 3.714
- C-H: CC=C=[C]OC + hydrogen atom, [H] | 4.222
- C-H: [CH2]OC=C=CC + hydrogen atom, [H] | 4.248

CC(=O)NCC(O)O:

- C-C: methyl radical, [CH3] + O=[C]NCC(O)O | 3.910
- C-N: acetyl radical, C[C]=O + [NH]CC(O)O | 4.250
- C-N: CC([NH])=O + [CH2]C(O)O | 4.324
- C-C: [CH2]NC(C)=O + O[CH]O | 3.809
- C-O: CC(=O)NC[CH]O + hydroxyl radical, [OH] | 4.258
- C-H: [CH2]C(=O)NCC(O)O + hydrogen atom, [H] | 4.275
- N-H: CC(=O)[N]CC(O)O + hydrogen atom, [H] | 4.749
- C-H: CC(=O)N[CH]C(O)O + hydrogen atom, [H] | 4.177
- C-H: CC(=O)NC[C](O)O + hydrogen atom, [H] | 4.089
- O-H: CC(=O)NCC([O])O + hydrogen atom, [H] | 4.644

CSc1nc(N)co1:

- C-S: methyl radical, [CH3] + Nc1coc([S])n1 | 2.776
- C-S: C[S] + Nc1co[c]n1 | 4.070
- C-N: CSc1n[c]co1 + amino radical, [NH2] | 4.766
- C-H: [CH2]Sc1nc(N)co1 + hydrogen atom, [H] | 4.154
- N-H: CSc1nc([NH])co1 + hydrogen atom, [H] | 3.726
- C-H: CSc1nc(N)[c]o1 + hydrogen atom, [H] | 4.940

N#CCBC1CO1:

- C-C: [C]#N + [CH2]BC1CO1 | 4.947
- C-B: [CH2]C#N + [BH]C1CO1 | 4.281
- C-B: [BH]CC#N + [CH]1CO1 | 4.779
- C-H: N#C[CH]BC1CO1 + hydrogen atom, [H] | 3.870
- B-H: N#CC[B]C1CO1 + hydrogen atom, [H] | 4.593
- C-H: N#CCB[C]1CO1 + hydrogen atom, [H] | 3.711
- C-H: N#CCBC1[CH]O1 + hydrogen atom, [H] | 4.453